Calculated conformers (gas phase, atoms numbered as in the SMILES, hydrogens last, ±0.004 eV)

**C#C[C@@H]1CCNc2onnc21**

conformer,shape,ΔE (eV)
1,differs in other angles,0.000
2,differs in other angles,0.043

**C#C[C@@H]1CCO[C@H](C(=O)O[Si](C)(C)C)C1**

conformer,shape,ΔE (eV)
1,O6-C7-C8-O9 -1°; C7-C8-O10-Si11 -175°; C8-O10-Si11-C12 61°; C2 on C3 axial; C8 on C7 axial,0.000
2,O6-C7-C8-O9 -10°; C7-C8-O10-Si11 178°; C8-O10-Si11-C12 -61°; C2 on C3 equatorial; C8 on C7 equatorial,0.016
3,O6-C7-C8-O9 154°; C7-C8-O10-Si11 -179°; C8-O10-Si11-C12 -60°; C2 on C3 equatorial; C8 on C7 equatorial,0.022
4,O6-C7-C8-O9 -143°; C7-C8-O10-Si11 -180°; C8-O10-Si11-C12 60°; C2 on C3 equatorial; C8 on C7 equatorial,0.033
5,O6-C7-C8-O9 -14°; C7-C8-O10-Si11 177°; C8-O10-Si11-C12 -178°,0.173

**C#C[C@@H]1CCO[C@@H]([C@H](C)c2cc3c[nH]nc3cc2C=C)C1**

conformer,shape,ΔE (eV)
1,O6-C7-C8-C9 -165°; C7-C8-C10-C11 87°; C17-C18-C19-C20 43°; C2 on C3 axial; C8 on C7 equatorial,0.000
2,O6-C7-C8-C9 55°; C7-C8-C10-C11 94°; C17-C18-C19-C20 41°; C2 on C3 axial; C8 on C7 equatorial,0.004
3,O6-C7-C8-C9 57°; C7-C8-C10-C11 102°; C17-C18-C19-C20 -40°; C2 on C3 axial; C8 on C7 equatorial,0.006
4,O6-C7-C8-C9 15°; C7-C8-C10-C11 -127°; C17-C18-C19-C20 34°; C2 on C3 axial; C8 on C7 equatorial,0.126
5,O6-C7-C8-C9 -170°; C7-C8-C10-C11 75°; C17-C18-C19-C20 -139°; C2 on C3 axial; C8 on C7 equatorial,0.151